Bond strengths, calculated (isolated molecules, 298.15 K, machine-learned potential, ±0.5 kcal/mol):

COC1C(=O)OCC1C#N:

bond	radicals formed	bond dissociation enthalpy (kcal/mol)
C-O	methyl radical, [CH3] + N#CC1COC(=O)C1[O]	86.8
C-O	methoxy radical, C[O] + N#CC1[CH]C(=O)OC1	81.5
C-C	COC1[CH]COC1=O + [C]#N	117.1
C-H	[CH2]OC1C(=O)OCC1C#N + hydrogen atom, [H]	98.4
C-H	CO[C]1C(=O)OCC1C#N + hydrogen atom, [H]	87.7
C-H	COC1C(=O)O[CH]C1C#N + hydrogen atom, [H]	98.7
C-H	COC1[C](C#N)COC1=O + hydrogen atom, [H]	92.9

COC1C(=O)OCC1C=O:

bond	radicals formed	bond dissociation enthalpy (kcal/mol)
C-O	methyl radical, [CH3] + [O]C1C(=O)OCC1C=O	86.0
C-O	methoxy radical, C[O] + O=CC1[CH]C(=O)OC1	80.0
C-C	COC1[CH]COC1=O + formyl radical, [CH]=O	81.8
C-H	[CH2]OC1C(=O)OCC1C=O + hydrogen atom, [H]	97.9
C-H	CO[C]1C(=O)OCC1C=O + hydrogen atom, [H]	86.1
C-H	COC1C(=O)O[CH]C1C=O + hydrogen atom, [H]	98.1
C-H	COC1[C](C=O)COC1=O + hydrogen atom, [H]	90.9
C-H	COC1C(=O)OCC1[C]=O + hydrogen atom, [H]	90.7

COC1C(=O)OCC1[SiH3]:

bond	radicals formed	bond dissociation enthalpy (kcal/mol)
C-O	methyl radical, [CH3] + [O]C1C(=O)OCC1[SiH3]	85.7
C-O	methoxy radical, C[O] + O=C1[CH]C([SiH3])CO1	78.8
C-Si	COC1[CH]COC1=O + [SiH3]	85.5
C-H	[CH2]OC1C(=O)OCC1[SiH3] + hydrogen atom, [H]	97.7
C-H	CO[C]1C(=O)OCC1[SiH3] + hydrogen atom, [H]	86.4
C-H	COC1C(=O)O[CH]C1[SiH3] + hydrogen atom, [H]	96.6
C-H	COC1[C]([SiH3])COC1=O + hydrogen atom, [H]	95.9
Si-H	COC1C(=O)OCC1[SiH2] + hydrogen atom, [H]	92.6

COCC1C(=O)OCC1C=O:

bond	radicals formed	bond dissociation enthalpy (kcal/mol)
C-O	methyl radical, [CH3] + [O]CC1C(=O)OCC1C=O	85.0
C-O	methoxy radical, C[O] + [CH2]C1C(=O)OCC1C=O	87.9
C-C	[CH2]OC + O=CC1[CH]C(=O)OC1	83.7
C-C	COCC1[CH]COC1=O + formyl radical, [CH]=O	81.5
C-H	[CH2]OCC1C(=O)OCC1C=O + hydrogen atom, [H]	97.2
C-H	CO[CH]C1C(=O)OCC1C=O + hydrogen atom, [H]	95.6
C-H	COC[C]1C(=O)OCC1C=O + hydrogen atom, [H]	93.2
C-H	COCC1C(=O)O[CH]C1C=O + hydrogen atom, [H]	97.0
C-H	COCC1[C](C=O)COC1=O + hydrogen atom, [H]	89.2
C-H	COCC1C(=O)OCC1[C]=O + hydrogen atom, [H]	90.0

COCC1C(=O)OCC1F:

bond	radicals formed	bond dissociation enthalpy (kcal/mol)
C-O	methyl radical, [CH3] + [O]CC1C(=O)OCC1F	85.2
C-O	methoxy radical, C[O] + [CH2]C1C(=O)OCC1F	87.8
C-C	[CH2]OC + O=C1[CH]C(F)CO1	85.7
C-F	COCC1[CH]COC1=O + fluorine atom, [F]	112.9
C-H	[CH2]OCC1C(=O)OCC1F + hydrogen atom, [H]	97.5
C-H	CO[CH]C1C(=O)OCC1F + hydrogen atom, [H]	96.8
C-H	COC[C]1C(=O)OCC1F + hydrogen atom, [H]	95.8
C-H	COCC1C(=O)O[CH]C1F + hydrogen atom, [H]	97.8
C-H	COCC1[C](F)COC1=O + hydrogen atom, [H]	101.3

COCC1COC(=O)C1:

bond	radicals formed	bond dissociation enthalpy (kcal/mol)
C-O	methyl radical, [CH3] + [O]CC1COC(=O)C1	84.6
C-O	methoxy radical, C[O] + [CH2]C1COC(=O)C1	87.2
C-C	[CH2]OC + O=C1C[CH]CO1	86.0
C-H	[CH2]OCC1COC(=O)C1 + hydrogen atom, [H]	96.8
C-H	CO[CH]C1COC(=O)C1 + hydrogen atom, [H]	95.0
C-H	COC[C]1COC(=O)C1 + hydrogen atom, [H]	98.5
C-H	COCC1[CH]OC(=O)C1 + hydrogen atom, [H]	97.5
C-H	COCC1[CH]C(=O)OC1 + hydrogen atom, [H]	96.1

COCC1COC(=O)C1C(=O)OC:

bond	radicals formed	bond dissociation enthalpy (kcal/mol)
C-O	methyl radical, [CH3] + COC(=O)C1C(=O)OCC1C[O]	84.8
C-O	methoxy radical, C[O] + [CH2]C1COC(=O)C1C(=O)OC	86.7
C-C	[CH2]OC + COC(=O)C1[CH]COC1=O	87.9
C-C	COCC1[CH]C(=O)OC1 + CO[C]=O	87.8
C-O	COCC1COC(=O)C1[C]=O + methoxy radical, C[O]	101.9
C-O	COCC1COC(=O)C1C([O])=O + methyl radical, [CH3]	89.8
C-H	[CH2]OCC1COC(=O)C1C(=O)OC + hydrogen atom, [H]	96.9
C-H	CO[CH]C1COC(=O)C1C(=O)OC + hydrogen atom, [H]	94.8
C-H	COC[C]1COC(=O)C1C(=O)OC + hydrogen atom, [H]	99.2
C-H	COCC1[CH]OC(=O)C1C(=O)OC + hydrogen atom, [H]	98.6
C-H	COCC1COC(=O)[C]1C(=O)OC + hydrogen atom, [H]	93.5
C-H	[CH2]OC(=O)C1C(=O)OCC1COC + hydrogen atom, [H]	99.9

COCC1COC(=O)C1CCl:

bond	radicals formed	bond dissociation enthalpy (kcal/mol)
C-O	methyl radical, [CH3] + [O]CC1COC(=O)C1CCl	84.5
C-O	methoxy radical, C[O] + [CH2]C1COC(=O)C1CCl	86.3
C-C	[CH2]OC + O=C1OC[CH]C1CCl	86.9
C-C	COCC1[CH]C(=O)OC1 + [CH2]Cl	84.3
C-Cl	[CH2]C1C(=O)OCC1COC + chlorine atom, [Cl]	84.7
C-H	[CH2]OCC1COC(=O)C1CCl + hydrogen atom, [H]	96.9
C-H	CO[CH]C1COC(=O)C1CCl + hydrogen atom, [H]	95.2
C-H	COC[C]1COC(=O)C1CCl + hydrogen atom, [H]	98.8
C-H	COCC1[CH]OC(=O)C1CCl + hydrogen atom, [H]	97.5
C-H	COCC1COC(=O)[C]1CCl + hydrogen atom, [H]	92.3
C-H	COCC1COC(=O)C1[CH]Cl + hydrogen atom, [H]	98.1